# Computed conformers (gas phase, atoms numbered as in the SMILES, hydrogens last, ±0.1 kcal/mol)

## C#Cc1n[nH]c2c(S)cc(C(C)=O)cc12

{"conformer": "1", "shape": "C6-C7-S8-H18 75°; C9-C10-C11-C12 179°", "delta_e_kcal_per_mol": 0.00}
{"conformer": "2", "shape": "C6-C7-S8-H18 148°; C9-C10-C11-C12 -178°", "delta_e_kcal_per_mol": 0.47}
{"conformer": "3", "shape": "C6-C7-S8-H18 -78°; C9-C10-C11-C12 0°", "delta_e_kcal_per_mol": 0.70}

## O=C(C#Cc1nc(/N=C\c2cnn[nH]2)c(O)o1)Nc1ccoc1

{"conformer": "1", "shape": "N6-C7-N8-C9 1°; N8-C9-C10-C11 179°; C7-C15-O16-H27 0°; O1-C2-N18-C19 0°; C2-N18-C19-C20 179°; hydrogen bond N14-H···N6 1.91 Å", "delta_e_kcal_per_mol": 0.00}
{"conformer": "2", "shape": "N6-C7-N8-C9 -1°; N8-C9-C10-C11 -178°; C7-C15-O16-H27 0°; O1-C2-N18-C19 180°; C2-N18-C19-C20 66°; hydrogen bond N14-H···N6 1.89 Å", "delta_e_kcal_per_mol": 0.30}
{"conformer": "3", "shape": "N6-C7-N8-C9 2°; N8-C9-C10-C11 178°; C7-C15-O16-H27 0°; O1-C2-N18-C19 0°; C2-N18-C19-C20 -179°; hydrogen bond N14-H···N6 1.90 Å", "delta_e_kcal_per_mol": 0.60}
{"conformer": "4", "shape": "N6-C7-N8-C9 -1°; N8-C9-C10-C11 -179°; C7-C15-O16-H27 0°; O1-C2-N18-C19 -1°; C2-N18-C19-C20 4°; hydrogen bond N14-H···N6 1.88 Å", "delta_e_kcal_per_mol": 1.09}
{"conformer": "5", "shape": "N6-C7-N8-C9 -1°; N8-C9-C10-C11 -179°; C7-C15-O16-H27 0°; O1-C2-N18-C19 0°; C2-N18-C19-C20 -4°; hydrogen bond N14-H···N6 1.91 Å", "delta_e_kcal_per_mol": 1.66}

## C=Cc1ccc(-c2ccc(OC)cc2)[nH]1

{"conformer": "1", "shape": "C1-C2-C3-C4 -179°; C5-C6-C7-C8 154°; C9-C10-O11-C12 2°", "delta_e_kcal_per_mol": 0.00}
{"conformer": "2", "shape": "C1-C2-C3-C4 179°; C5-C6-C7-C8 -152°; C9-C10-O11-C12 -179°", "delta_e_kcal_per_mol": 0.02}
{"conformer": "3", "shape": "C1-C2-C3-C4 1°; C5-C6-C7-C8 153°; C9-C10-O11-C12 0°", "delta_e_kcal_per_mol": 1.27}
{"conformer": "4", "shape": "C1-C2-C3-C4 2°; C5-C6-C7-C8 -28°; C9-C10-O11-C12 -1°", "delta_e_kcal_per_mol": 1.27}